## Conformers, calculated (gas phase, atoms numbered as in the SMILES, hydrogens last, from a machine-learned potential, ±0.4 kJ/mol)

### Cl/C=N/COc1ccccc1

conformer: shape | relative energy (kJ/mol)
1: C2-N3-C4-O5 3°; N3-C4-O5-C6 82°; C4-O5-C6-C7 -11° | 0.0
2: C2-N3-C4-O5 118°; N3-C4-O5-C6 78°; C4-O5-C6-C7 167° | 11.5

### Cl/C=N\COc1ccccc1

1: C2-N3-C4-O5 -175°; N3-C4-O5-C6 -75°; C4-O5-C6-C7 5° | 0.0
2: C2-N3-C4-O5 -180°; N3-C4-O5-C6 180°; C4-O5-C6-C7 -180° | 3.9
3: C2-N3-C4-O5 70°; N3-C4-O5-C6 74°; C4-O5-C6-C7 170° | 6.5
4: C2-N3-C4-O5 177°; N3-C4-O5-C6 71°; C4-O5-C6-C7 -97° | 7.2
5: C2-N3-C4-O5 75°; N3-C4-O5-C6 -178°; C4-O5-C6-C7 -5° | 12.0

### ClC/C=N/CCl

1: Cl1-C2-C3-N4 124°; C3-N4-C5-Cl6 -115° | 0.0
2: Cl1-C2-C3-N4 128°; C3-N4-C5-Cl6 117° | 1.0

### ClC/C=N\CCl

1: Cl1-C2-C3-N4 146°; C3-N4-C5-Cl6 64° | 0.0
2: Cl1-C2-C3-N4 126°; C3-N4-C5-Cl6 -70° | 5.3
3: Cl1-C2-C3-N4 102°; C3-N4-C5-Cl6 -177° | 10.0